Calculated geometry of C#Cc1ccccc1CO, C9H8O (gas phase, Å, at the energy minimum)

18
C#Cc1ccccc1CO
H 2.60 0.57 -0.32
C -0.72 0.13 0.17
C 1.60 0.75 0.06
H 1.85 -1.18 -1.65
C -2.69 -1.47 -0.55
C 1.37 1.80 0.95
C 0.82 -1.23 -1.29
H -0.09 2.82 2.14
H 2.19 2.44 1.25
C 0.57 -0.09 -0.34
H -3.49 -2.10 -0.85
C -1.80 -0.72 -0.22
H 0.15 -1.14 -2.16
O 0.68 -2.50 -0.69
H -1.95 1.34 1.45
C -0.95 1.18 1.07
H -0.25 -2.61 -0.46
C 0.10 2.01 1.45

Rotational constants (GHz): 2.088, 1.232, 0.813